**Conformers of N#C[C@@H]1CC[C@@H]1[C@@H]1CO1, calculated (isolated molecules, atoms numbered as in the SMILES, hydrogens last, ±0.4 kJ/mol)**

| conformer | shape | energy above the lowest (kJ/mol) |
| --- | --- | --- |
| 1 | C5-C6-C7-C8 46° | 0.00 |
| 2 | C5-C6-C7-C8 156° | 2.20 |
| 3 | C5-C6-C7-C8 -132° | 10.13 |
| 4 | C5-C6-C7-C8 -86° | 12.59 |